# Bond lengths and angles (computed, gas phase, atoms numbered as in the SMILES, hydrogens last)

## C=C[C@H]1CCN(Cl)C1

bond: length (Å)
C1=C2: 1.332
C2-C3: 1.493
C3-C4: 1.557
C4-C5: 1.530
C5-N6: 1.468
N6-Cl7: 1.737
N6-C8: 1.465
C8-C3: 1.531

angle: value (degrees)
C1-C2-C3: 124.5
C2-C3-C4: 113.5
C2-C3-C8: 112.7
C4-C3-C8: 103.2
C3-C4-C5: 105.1
C4-C5-N6: 102.0
C5-N6-Cl7: 110.3
C5-N6-C8: 103.7
Cl7-N6-C8: 110.5
N6-C8-C3: 101.7

## C=C[C@H]1CCN(S(C)(=O)=O)C1

bond: length (Å)
C1=C2: 1.332
C2-C3: 1.492
C3-C4: 1.533
C4-C5: 1.526
C5-N6: 1.476
N6-S7: 1.618
S7-C8: 1.770
S7=O9: 1.427
S7=O10: 1.427
N6-C11: 1.467
C11-C3: 1.529

angle: value (degrees)
C1-C2-C3: 124.5
C2-C3-C4: 114.2
C2-C3-C11: 113.2
C4-C3-C11: 101.8
C3-C4-C5: 103.8
C4-C5-N6: 103.3
C5-N6-S7: 120.2
C5-N6-C11: 111.7
S7-N6-C11: 120.2
N6-S7-C8: 106.1
N6-S7-O9: 106.9
N6-S7-O10: 107.1
C8-S7-O9: 106.9
C8-S7-O10: 106.9

## C=CN1CC[C@H](C(C)(C)C)C1

bond: length (Å)
C1=C2: 1.343
C2-N3: 1.372
N3-C4: 1.453
C4-C5: 1.519
C5-C6: 1.535
C6-C7: 1.538
C7-C8: 1.529
C7-C9: 1.528
C7-C10: 1.528
C6-C11: 1.541
C11-N3: 1.452

angle: value (degrees)
C1-C2-N3: 126.3
C2-N3-C4: 120.8
C2-N3-C11: 120.2
C4-N3-C11: 110.6
N3-C4-C5: 102.0
C4-C5-C6: 102.5
C5-C6-C7: 116.7
C5-C6-C11: 103.8
C7-C6-C11: 115.2
C6-C7-C8: 108.6
C6-C7-C9: 109.0
C6-C7-C10: 112.5
C8-C7-C9: 108.8
C8-C7-C10: 109.2